## Electron affinities of radicals, calculated (gas phase, 298.15 K, machine-learned potential, ±0.03 eV)

{"radical": "c1noc2c1[N]CC2", "anion": "c1noc2c1[N-]CC2", "electron_affinity_ev": 1.255}
{"radical": "[CH2]C(=O)NC", "anion": "[CH2-]C(=O)NC", "electron_affinity_ev": 1.468}
{"radical": "CN(C)COC(=O)c1cccc([NH])c1", "anion": "CN(C)COC(=O)c1cccc([NH-])c1", "electron_affinity_ev": 1.913}
{"radical": "CC(C)(C)N1C[C](S(C)(=O)=O)CC1=O", "anion": "CC(C)(C)N1C[C-](S(C)(=O)=O)CC1=O", "electron_affinity_ev": 2.283}
{"radical": "CN(C)C1C[CH]C(=O)C(S(C)(=O)=O)C1", "anion": "CN(C)C1C[CH-]C(=O)C(S(C)(=O)=O)C1", "electron_affinity_ev": 2.308}
{"radical": "O=C(CC1Cc2ncncc2[N]1)c1cccnc1", "anion": "O=C(CC1Cc2ncncc2[N-]1)c1cccnc1", "electron_affinity_ev": 2.337}
{"radical": "CC(C)(C)N1CC(S(C)(=O)=O)[CH]C1=O", "anion": "CC(C)(C)N1CC(S(C)(=O)=O)[CH-]C1=O", "electron_affinity_ev": 2.380}
{"radical": "NCC[N]C(=O)NCC1CC1", "anion": "NCC[N-]C(=O)NCC1CC1", "electron_affinity_ev": 2.494}
{"radical": "NCCNC(=O)[N]CC1CC1", "anion": "NCCNC(=O)[N-]CC1CC1", "electron_affinity_ev": 2.522}
{"radical": "C[N]C(C)=O", "anion": "C[N-]C(C)=O", "electron_affinity_ev": 2.541}
{"radical": "[CH2]S(=O)(=O)C1CC(N(C)C)CCC1=O", "anion": "[CH2-]S(=O)(=O)C1CC(N(C)C)CCC1=O", "electron_affinity_ev": 2.542}
{"radical": "[CH2]S(=O)(=O)C1CC(=O)N(C(C)(C)C)C1", "anion": "[CH2-]S(=O)(=O)C1CC(=O)N(C(C)(C)C)C1", "electron_affinity_ev": 2.644}
{"radical": "COC(=O)[CH]C(N)=S", "anion": "COC(=O)[CH-]C(N)=S", "electron_affinity_ev": 2.702}
{"radical": "CN(C)C1CCC(=O)[C](S(C)(=O)=O)C1", "anion": "CN(C)C1CCC(=O)[C-](S(C)(=O)=O)C1", "electron_affinity_ev": 2.849}
{"radical": "O=C([CH]C1Cc2ncncc2N1)c1cccnc1", "anion": "O=C([CH-]C1Cc2ncncc2N1)c1cccnc1", "electron_affinity_ev": 2.882}
{"radical": "COC(=O)CC([NH])=S", "anion": "COC(=O)CC([NH-])=S", "electron_affinity_ev": 3.015}
{"radical": "C#CC[N]C(=O)c1cccc(C(C)C)c1", "anion": "C#CC[N-]C(=O)c1cccc(C(C)C)c1", "electron_affinity_ev": 3.175}
{"radical": "[C]#CCNC(=O)c1cccc(C(C)C)c1", "anion": "[C-]#CCNC(=O)c1cccc(C(C)C)c1", "electron_affinity_ev": 3.394}
{"radical": "C#CC1=C(SCB(O)O)[N]N=C1", "anion": "C#Cc1cn[n-]c1SCB(O)O", "electron_affinity_ev": 3.490}
{"radical": "[C]#Cc1cn[nH]c1SCB(O)O", "anion": "[C-]#Cc1cn[nH]c1SCB(O)O", "electron_affinity_ev": 3.697}
{"radical": "C#Cc1cn[nH]c1SCB([O])O", "anion": "C#Cc1cn[nH]c1SCB([O-])O", "electron_affinity_ev": 4.394}
{"radical": "[O]P(=O)(O)OCC(O)c1ccccc1", "anion": "O=P([O-])(O)OCC(O)c1ccccc1", "electron_affinity_ev": 4.778}